Bonds broken and formed, calculated (gas phase, 298.15 K, bond dissociation enthalpies in kJ/mol, ±2 kJ/mol)

NCC(CN)CN + O → NCC(CN)CO + N: ΔH -1 kJ/mol
  broken: C-N in NCC(CN)CN 358, O-H in O 496
  formed: C-O in NCC(CN)CO 406, N-H in N 449

NCC(N)CCC(=O)O + Cl → O=C(O)Cl + CCC(N)CN: ΔH 49 kJ/mol
  broken: C-C in NCC(N)CCC(=O)O 391, Cl-H in Cl 431
  formed: C-Cl in O=C(O)Cl 352, C-H in CCC(N)CN 421